Calculated bond strengths (isolated molecules, 298.15 K, machine-learned potential, ±0.02 eV):

C#CCCN(C=O)Cc1ccco1:

bond: radicals formed, bond dissociation enthalpy (eV)
C-H: [C]#CCCN(C=O)Cc1ccco1 + [H], 5.778
C-C: [C]#C + [CH2]CN(C=O)Cc1ccco1, 5.450
C-H: C#CCCN(C=O)Cc1[c]cco1 + [H], 5.204
C-H: C#CCCN(C=O)Cc1c[c]co1 + [H], 5.199
C-H: C#CCCN(C=O)Cc1cc[c]o1 + [H], 5.191
C-C: C#CCCN([CH2])C=O + [c]1ccco1, 4.542
C-N: C#CC[CH2] + O=C[N]Cc1ccco1, 4.160
C-H: C#CC[CH]N(C=O)Cc1ccco1 + [H], 4.149
C-N: C#CCC[N]Cc1ccco1 + [CH]=O, 4.107
C-H: C#CCCN([C]=O)Cc1ccco1 + [H], 4.105
C-H: C#C[CH]CN(C=O)Cc1ccco1 + [H], 3.905
C-H: C#CCCN([CH]c1ccco1)C=O + [H], 3.555
C-N: C#CCC[N]C=O + [CH2]c1ccco1, 3.383
C-C: C#C[CH2] + [CH2]N(C=O)Cc1ccco1, 3.155

C#CCN(C=O)CC(=O)O:

C-H: [C]#CCN(C=O)CC(=O)O + [H], 5.793
C-C: [C]#C + [CH2]N(C=O)CC(=O)O, 5.113
O-H: C#CCN(C=O)CC([O])=O + [H], 4.818
C-O: C#CCN(C=O)C[C]=O + [OH], 4.754
C-H: C#CCN([C]=O)CC(=O)O + [H], 4.119
C-N: C#CC[N]CC(=O)O + [CH]=O, 4.091
C-N: C#CC[N]C=O + [CH2]C(=O)O, 3.897
C-H: C#CCN([CH]C(=O)O)C=O + [H], 3.814
C-C: C#CCN([CH2])C=O + O=[C]O, 3.714
C-H: C#C[CH]N(C=O)CC(=O)O + [H], 3.629
C-N: C#C[CH2] + O=C[N]CC(=O)O, 3.542

C=C(C)CN(C=O)CN:

C-H: [CH]=C(C)CN(C=O)CN + [H], 4.865
N-H: C=C(C)CN(C=O)C[NH] + [H], 4.414
C-C: C=[C]CN(C=O)CN + [CH3], 4.404
C-N: C=C(C)C[N]CN + [CH]=O, 4.109
C-H: C=C(C)CN([C]=O)CN + [H], 4.079
C-C: C=[C]C + [CH2]N(C=O)CN, 3.999
C-H: C=C(C)CN([CH]N)C=O + [H], 3.992
C-N: C=C(C)C[N]C=O + [CH2]N, 3.925
C-H: [CH2]C(=C)CN(C=O)CN + [H], 3.881
C-H: C=C(C)[CH]N(C=O)CN + [H], 3.723
C-N: [CH2]N(C=O)CC(=C)C + [NH2], 3.561
C-N: [CH2]C(=C)C + NC[N]C=O, 3.522

C=C(C)CN(C=O)CP(C)C:

C-H: [CH]=C(C)CN(C=O)CP(C)C + [H], 4.878
C-C: C=[C]CN(C=O)CP(C)C + [CH3], 4.398
C-H: [CH2]P(C)CN(C=O)CC(=C)C + [H], 4.226
C-H: C=C(C)CN([C]=O)CP(C)C + [H], 4.093
C-N: C=C(C)C[N]CP(C)C + [CH]=O, 4.063
C-C: C=[C]C + [CH2]N(C=O)CP(C)C, 4.021
C-H: C=C(C)CN([CH]P(C)C)C=O + [H], 3.929
C-H: [CH2]C(=C)CN(C=O)CP(C)C + [H], 3.869
C-N: C=C(C)C[N]C=O + [CH2]P(C)C, 3.867
C-H: C=C(C)[CH]N(C=O)CP(C)C + [H], 3.711
C-N: [CH2]C(=C)C + CP(C)C[N]C=O, 3.313
C-P: C=C(C)CN(C=O)C[P]C + [CH3], 3.241
C-P: [CH2]N(C=O)CC(=C)C + C[P]C, 2.863

C=CCCN(C)C=O:

C-H: [CH]=CCCN(C)C=O + [H], 4.814
C-H: C=[C]CCN(C)C=O + [H], 4.671
C-C: [CH]=C + [CH2]CN(C)C=O, 4.392
C-H: C=CCCN(C)[C]=O + [H], 4.102
C-N: [CH2]CC=C + C[N]C=O, 4.079
C-N: C=CCC[N]C + [CH]=O, 4.075
C-H: C=CC[CH]N(C)C=O + [H], 4.058
C-H: [CH2]N(C=O)CCC=C + [H], 4.045
C-N: C=CCC[N]C=O + [CH3], 4.033
C-H: C=C[CH]CN(C)C=O + [H], 3.724
C-C: [CH2]C=C + [CH2]N(C)C=O, 2.966

C=CCCN(C=O)CCC:

C-H: [CH]=CCCN(C=O)CCC + [H], 4.828
C-H: C=[C]CCN(C=O)CCC + [H], 4.661
C-H: [CH2]CCN(C=O)CCC=C + [H], 4.404
C-C: [CH]=C + [CH2]CN(C=O)CCC, 4.395
C-H: C=CCCN(C=O)C[CH]C + [H], 4.285
C-H: C=CCCN([C]=O)CCC + [H], 4.093
C-N: C=CCC[N]C=O + [CH2]CC, 4.086
C-H: C=CC[CH]N(C=O)CCC + [H], 4.086
C-N: C=CCC[N]CCC + [CH]=O, 4.076
C-N: [CH2]CC=C + CCC[N]C=O, 4.075
C-H: C=CCCN([CH]CC)C=O + [H], 4.049
C-C: [CH2]CN(C=O)CCC=C + [CH3], 3.914
C-H: C=C[CH]CN(C=O)CCC + [H], 3.748
C-C: [CH2]N(C=O)CCC=C + [CH2]C, 3.561
C-C: [CH2]C=C + [CH2]N(C=O)CCC, 2.959

C=CCN(C)C=O:

C-H: [CH]=CCN(C)C=O + [H], 4.819
C-H: C=[C]CN(C)C=O + [H], 4.736
C-H: C=CCN(C)[C]=O + [H], 4.089
C-N: C=CC[N]C + [CH]=O, 4.088
C-H: [CH2]N(C=O)CC=C + [H], 4.057
C-C: [CH]=C + [CH2]N(C)C=O, 4.049
C-N: C=CC[N]C=O + [CH3], 4.037
C-H: C=C[CH]N(C)C=O + [H], 3.609
C-N: [CH2]C=C + C[N]C=O, 3.413

C=CCN(C=O)CC(C)(C)C:

C-H: [CH]=CCN(C=O)CC(C)(C)C + [H], 4.828
C-H: C=[C]CN(C=O)CC(C)(C)C + [H], 4.718
C-H: [CH2]C(C)(C)CN(C=O)CC=C + [H], 4.413
C-H: C=CCN([CH]C(C)(C)C)C=O + [H], 4.221
C-N: C=CC[N]C=O + [CH2]C(C)(C)C, 4.112
C-H: C=CCN([C]=O)CC(C)(C)C + [H], 4.087
C-C: [CH]=C + [CH2]N(C=O)CC(C)(C)C, 4.045
C-N: C=CC[N]CC(C)(C)C + [CH]=O, 4.043
C-C: C=CCN(C=O)C[C](C)C + [CH3], 3.774
C-H: C=C[CH]N(C=O)CC(C)(C)C + [H], 3.538
C-C: [CH2]N(C=O)CC=C + C[C](C)C, 3.485
C-N: [CH2]C=C + CC(C)(C)C[N]C=O, 3.376